# Vibrations (computed, isolated molecules, harmonic)

## N[C@H]1C(=O)NC(=O)[C@@H]1CCl, C5H7ClN2O2

Frequencies (harmonic, cm-1): 44, 89, 137, 143, 221, 238, 274, 332, 387, 520, 533, 604, 632, 660, 692, 705, 755, 848, 859, 924, 980, 1028, 1090, 1154, 1176, 1192, 1240, 1271, 1323, 1329, 1342, 1369, 1378, 1433, 1479, 1672, 1808, 1851, 3033, 3062, 3103, 3170, 3500, 3586, 3617
Zero-point energy: 81.2 kcal/mol
Entropy at 298.15 K (vibrations below 60 cm^-1 counted as 60): 405.5 J/(mol K)
Rotational constants (GHz): 1.571, 0.920, 0.737

## NCC1=C[C@H]1C1CCC1, C8H13N

Frequencies (harmonic, cm-1): 45, 60, 105, 145, 189, 228, 271, 331, 359, 427, 572, 631, 704, 735, 790, 791, 889, 899, 911, 935, 950, 973, 992, 1011, 1036, 1075, 1093, 1125, 1156, 1185, 1201, 1210, 1242, 1255, 1259, 1270, 1286, 1329, 1378, 1389, 1421, 1479, 1481, 1491, 1517, 1669, 1814, 3035, 3043, 3044, 3048, 3054, 3066, 3079, 3108, 3113, 3129, 3277, 3501, 3583
Zero-point energy: 122.1 kcal/mol
Entropy at 298.15 K (vibrations below 60 cm^-1 counted as 60): 407.2 J/(mol K)
Rotational constants (GHz): 4.359, 0.746, 0.674

## O=C1O[C@H](Cl)C[C@H]1Br, C4H4BrClO2

Frequencies (harmonic, cm-1): 65, 95, 170, 214, 357, 393, 449, 528, 674, 701, 754, 782, 890, 972, 989, 1053, 1099, 1145, 1191, 1220, 1286, 1306, 1337, 1371, 1490, 1884, 3080, 3120, 3166, 3168
Zero-point energy: 50.0 kcal/mol
Entropy at 298.15 K (vibrations below 60 cm^-1 counted as 60): 375.5 J/(mol K)
Rotational constants (GHz): 2.508, 0.629, 0.546